Geometry of CN(CCl)[C@]1(N)C[C@H]2[C@H](CS[C@H]2C#Cc2ccco2)N1C, C15H20ClN3OS, calculated (gas phase, Å, at the energy minimum)

Rotational constants (GHz): 0.279, 0.231, 0.156

41
C15H20ClN3OS
H 0.4074 4.3218 -3.0203
S 3.1855 -2.2614 -0.5920
H -0.8880 1.7966 0.7164
N -1.8717 -2.2397 1.4173
H -2.1869 1.8177 -0.4878
H 0.3758 0.2007 1.5001
H -3.6326 1.1508 1.1995
H 1.3950 -2.5809 1.7445
H -1.9046 -3.0864 -1.1260
H -2.4052 -1.4263 -1.5491
Cl -2.3141 0.9442 3.1613
C 1.7797 4.8002 -1.3241
C 2.3846 3.8656 -0.4307
H -3.6008 -0.5247 1.8245
C 2.1926 1.3347 -0.3154
C -1.5521 -2.0925 -1.4350
H -0.7167 0.8764 -0.7917
H 3.1984 -1.1129 1.5059
H 1.5194 -3.2430 -1.9935
C 1.1605 -1.7751 1.0530
C 0.5332 -2.3722 -0.2252
C 1.0321 4.0662 -2.1850
H -2.0675 -2.0522 2.3912
N -0.6129 -1.5187 -0.4932
H 3.0468 4.0678 0.3915
C 1.5525 -2.3530 -1.3696
C 0.0906 -0.8404 1.6283
C 1.9565 2.6317 -0.8194
H 1.3956 -1.4683 -1.9871
H -0.0940 -1.0073 2.6865
C -3.0081 0.3266 1.5219
C 2.5078 -1.1247 0.6633
C -1.4182 1.1969 -0.0294
H 1.8868 5.8699 -1.3252
H -2.7421 -2.4435 0.9434
C -1.1700 -1.1342 0.7958
C 2.3680 0.2232 0.1284
O 1.1223 2.7430 -1.8986
H 0.2167 -3.4035 -0.0270
H -1.0674 -2.1954 -2.4049
N -2.0550 0.0224 0.5574